Distorted molecules, calculated forces (eV/Å, ±0.009) and positions (Å). Atoms in the order of the SMILES, hydrogens last

# C=Cc1cc(Oc2ccccc2)no1

Energy above the relaxed shape: 0.358 eV

atom Fx Fy Fz x y z
C1 0.042 -0.037 0.000 4.929 0.440 0.982
C2 -0.011 -0.001 -0.012 3.940 1.330 0.867
C3 -0.004 -0.080 0.001 2.561 0.973 0.602
C4 0.361 -0.005 0.050 1.444 1.728 0.448
C5 4.831 -1.421 0.703 0.433 0.761 0.211
O6 -7.216 0.960 -1.056 -0.752 1.062 0.040
C7 1.113 0.293 0.091 -1.762 0.079 -0.293
C8 0.285 0.373 0.171 -2.905 0.003 0.483
C9 -0.008 -0.023 -0.105 -3.884 -0.929 0.156
C10 0.038 0.016 0.004 -3.712 -1.770 -0.937
C11 -0.059 0.034 -0.014 -2.556 -1.674 -1.708
C12 0.039 0.090 0.006 -1.573 -0.744 -1.393
N13 0.308 -0.220 0.037 0.888 -0.465 0.216
O14 0.256 0.001 0.037 2.257 -0.333 0.467
H15 -0.009 0.001 0.005 5.941 0.762 1.176
H16 -0.005 0.024 0.003 4.742 -0.620 0.882
H17 0.003 0.013 0.005 4.133 2.389 0.967
H18 -0.010 0.003 0.000 1.339 2.796 0.496
H19 -0.004 -0.032 0.014 -3.018 0.668 1.327
H20 0.025 0.020 0.009 -4.780 -0.996 0.756
H21 0.008 0.002 0.012 -4.472 -2.495 -1.190
H22 0.002 0.012 0.013 -2.417 -2.324 -2.560
H23 0.016 -0.021 0.027 -0.671 -0.668 -1.980

# CSCC(=O)O/N=C/C#N

Energy above the relaxed shape: 0.303 eV

atom Fx Fy Fz x y z
C1 0.502 -0.885 -1.651 2.181 1.832 0.350
S2 -0.657 -1.230 0.567 0.420 1.789 0.449
C3 0.069 0.527 1.094 0.234 0.160 1.341
C4 1.647 0.391 0.098 0.704 -1.000 0.493
O5 -1.820 0.059 -0.488 1.841 -1.421 0.588
O6 0.753 0.168 0.781 -0.122 -1.480 -0.524
N7 -0.461 -0.110 -0.285 -1.370 -0.883 -0.468
C8 0.259 -1.002 -1.357 -2.058 -1.310 -1.454
C9 2.733 -0.487 0.884 -3.407 -0.887 -1.653
N10 -2.817 0.793 -0.495 -4.483 -0.560 -1.795
H11 0.428 0.148 1.471 2.673 1.866 1.274
H12 -0.454 0.434 0.241 2.612 0.977 -0.212
H13 0.178 0.497 -0.255 2.410 2.721 -0.204
H14 -0.553 -0.006 -1.195 0.874 0.174 2.273
H15 0.353 -0.001 -0.344 -0.812 0.098 1.665
H16 -0.159 0.705 0.932 -1.667 -2.026 -2.225

# CS(=O)(=O)C[SiH2]C#N

Energy above the relaxed shape: 0.316 eV

atom Fx Fy Fz x y z
C1 -0.376 1.081 -0.016 -0.297 2.382 0.709
S2 3.990 0.741 1.695 -0.583 1.070 -0.431
O3 -4.919 -0.916 -0.146 -1.912 0.737 -0.427
O4 0.692 0.314 -1.426 0.082 1.400 -1.629
C5 0.934 -1.125 -0.276 0.256 -0.269 0.311
Si6 -1.149 1.033 0.148 0.120 -1.844 -0.797
C7 1.670 -2.462 2.006 1.062 -3.120 0.081
N8 -1.339 1.968 -1.631 1.632 -3.931 0.736
H9 0.070 -0.060 -0.269 -0.733 2.153 1.686
H10 0.594 -0.714 0.405 -0.836 3.264 0.272
H11 -0.475 -0.079 -0.174 0.780 2.587 0.804
H12 -0.228 0.066 -0.030 1.325 -0.036 0.402
H13 -0.143 0.121 -0.190 -0.132 -0.495 1.308
H14 0.617 0.024 -0.031 -1.321 -2.254 -0.854
H15 0.064 0.008 -0.064 0.707 -1.643 -2.118

# NC[C@H]1CCC=C[C@@H]1[C@H]1CO1

Energy above the relaxed shape: 9.671 eV

atom Fx Fy Fz x y z
N1 -1.938 0.335 -3.028 -0.090 0.026 2.634
C2 -1.664 -0.281 1.211 -0.022 1.219 1.641
C3 4.687 2.814 -0.418 0.441 0.737 0.278
C4 -1.267 0.963 -1.745 1.946 0.302 0.184
C5 -2.925 -4.478 -0.590 2.567 0.252 -1.228
C6 -8.381 7.299 18.861 1.285 -0.850 -2.201
C7 9.491 2.649 1.584 -0.034 -0.809 -1.764
C8 -9.793 -6.374 0.966 -0.185 -0.303 -0.381
C9 -3.139 3.352 0.106 -1.716 -0.072 -0.565
C10 -2.617 -4.955 -7.845 -2.868 -0.900 -0.138
O11 2.090 3.513 4.413 -2.658 0.034 0.674
H12 3.140 1.886 2.170 -1.074 -0.485 2.333
H13 -1.176 -0.535 -0.406 0.113 0.368 3.577
H14 1.930 -0.661 0.624 -1.091 1.669 1.458
H15 -0.707 -1.367 -0.817 0.632 2.054 2.077
H16 -0.527 0.966 -0.343 0.438 1.571 -0.401
H17 1.842 2.223 2.292 2.472 1.069 0.576
H18 1.228 -2.226 0.944 1.875 -0.520 0.803
H19 -1.642 2.226 -0.217 3.504 -0.467 -1.261
H20 0.849 -0.791 0.046 2.482 1.249 -1.701
H21 9.020 -3.886 -17.525 1.692 -0.960 -2.909
H22 -4.366 -4.047 -2.088 -0.463 -1.569 -2.171
H23 1.875 2.544 -2.100 -0.497 -1.364 0.447
H24 2.076 -1.415 0.751 -2.215 0.788 -1.194
H25 1.743 0.062 1.587 -3.828 -0.819 -0.868
H26 0.168 0.186 1.565 -2.683 -1.987 -0.121

# CC#C[C@H]1NC(=O)[C@H]1[SiH3]

Energy above the relaxed shape: 1.195 eV

atom Fx Fy Fz x y z
C1 -2.747 2.111 -3.594 -0.725 -0.461 -3.108
C2 1.096 -0.944 1.704 -0.081 -0.453 -1.866
C3 0.700 0.260 1.136 0.469 -0.629 -0.802
C4 -1.725 2.734 -3.898 1.124 -0.716 0.582
N5 -4.089 -2.979 2.525 2.060 0.417 0.832
C6 -0.745 1.886 1.446 1.295 0.884 1.855
O7 0.134 -0.972 -0.909 1.395 1.830 2.614
C8 3.981 -2.151 2.034 0.173 -0.192 1.680
Si9 -1.974 2.740 -1.740 -1.501 0.323 1.452
H10 0.383 0.151 0.811 -0.533 -1.276 -3.831
H11 1.885 0.160 -0.015 -1.883 -0.466 -3.000
H12 -0.549 -1.795 1.195 -0.474 0.522 -3.714
H13 0.860 -2.024 0.914 1.568 -1.646 0.592
H14 3.074 1.684 -2.116 2.746 0.734 0.284
H15 -0.190 0.911 -0.469 0.246 -0.939 2.525
H16 -0.166 -0.389 0.203 -2.304 -0.665 0.734
H17 -0.093 -1.002 0.915 -1.460 1.550 0.468
H18 0.165 -0.382 -0.140 -2.116 0.824 2.711

# C=CC/C=C\OCN(C)C

Energy above the relaxed shape: 1.580 eV

atom Fx Fy Fz x y z
C1 -1.088 0.898 0.338 0.585 -1.055 2.633
C2 0.871 -0.788 1.491 0.561 -2.119 1.824
C3 1.913 -1.487 -0.099 -0.431 -2.389 0.752
C4 -2.035 -0.409 1.504 -1.464 -1.411 0.664
C5 -1.080 4.744 -3.890 -1.538 -0.513 -0.252
O6 -0.373 0.188 1.150 -0.620 -0.447 -1.331
C7 -3.890 0.477 -0.885 -0.487 0.829 -1.978
N8 0.595 -1.481 -2.218 0.421 1.771 -1.464
C9 -0.455 -2.413 -1.875 1.792 1.309 -1.471
C10 -2.163 5.007 2.929 0.072 2.201 -0.235
H11 -0.300 0.242 -0.394 1.324 -1.024 3.440
H12 1.451 -1.285 -0.041 -0.220 -0.237 2.595
H13 -0.830 0.829 -0.571 1.328 -2.914 2.051
H14 -0.186 -0.249 0.394 -0.822 -3.397 0.822
H15 -0.011 0.193 -0.694 0.168 -2.437 -0.144
H16 0.261 0.000 0.143 -2.299 -1.428 1.358
H17 1.944 -2.442 0.492 -2.370 0.371 -0.356
H18 2.357 -0.651 0.571 -1.599 1.298 -2.028
H19 0.791 -0.373 -0.150 -0.336 0.632 -3.028
H20 0.303 1.758 -1.136 1.902 0.382 -0.763
H21 0.429 0.167 1.810 1.926 0.989 -2.573
H22 0.437 -0.006 0.446 2.432 2.152 -1.285
H23 -0.025 -0.104 -0.414 0.713 3.042 0.093
H24 1.083 -0.780 -0.109 -0.965 2.681 -0.226
H25 0.000 -2.035 1.208 0.128 1.588 0.606